Calculated bond dissociation enthalpy by substituent (gas phase, 298.15 K, ±0.5 kcal/mol)

substituent: molecule, product, bond dissociation enthalpy (kcal/mol)
methoxy: COc1ccc(O)[nH]1, COC1=CC=C(O)[N]1 + [H], 68.1
methylthio: CSc1ccc(O)[nH]1, CSC1=CC=C(O)[N]1 + [H], 72.4
tert-butyl: CC(C)(C)c1ccc(O)[nH]1, CC(C)(C)C1=CC=C(O)[N]1 + [H], 77.4
ethyl: CCc1ccc(O)[nH]1, CCC1=CC=C(O)[N]1 + [H], 77.4
allyl: C=CCc1ccc(O)[nH]1, C=CCC1=CC=C(O)[N]1 + [H], 78.6
aminomethyl: NCc1ccc(O)[nH]1, NCC1=CC=C(O)[N]1 + [H], 79.2
H: Oc1ccc[nH]1, OC1=CC=C[N]1 + [H], 80.2
cyano: N#Cc1ccc(O)[nH]1, N#CC1=CC=C(O)[N]1 + [H], 82.1
methoxycarbonyl: COC(=O)c1ccc(O)[nH]1, COC(=O)C1=CC=C(O)[N]1 + [H], 85.9

aminomethyl: N#Cc1ccc(C(N)CCN)cc1, N#Cc1ccc([C](N)CCN)cc1 + [H], 77.3
carboxymethyl: N#Cc1ccc(C(N)CCC(=O)O)cc1, N#Cc1ccc([C](N)CCC(=O)O)cc1 + [H], 77.5
H: CC(N)c1ccc(C#N)cc1, C[C](N)c1ccc(C#N)cc1 + [H], 78.7
4-aminophenyl: N#Cc1ccc(C(N)Cc2ccc(N)cc2)cc1, N#Cc1ccc([C](N)Cc2ccc(N)cc2)cc1 + [H], 79.6
phenyl: N#Cc1ccc(C(N)Cc2ccccc2)cc1, N#Cc1ccc([C](N)Cc2ccccc2)cc1 + [H], 79.7
chloro: N#Cc1ccc(C(N)CCl)cc1, N#Cc1ccc([C](N)CCl)cc1 + [H], 79.8